Conformers of COC(=O)[C@H]1C[C@H](OC(C)=O)C(=O)O1 (calculated, isolated molecules, atoms numbered as in the SMILES, hydrogens last, from a machine-learned potential, ±0.1 kcal/mol)

{"conformer": "1", "shape": "C1-O2-C3-O4 1°; O2-C3-C5-C6 97°; C6-C7-O8-C9 80°; C7-O8-C9-C10 178°", "relative_energy_kcal_per_mol": 0.00}
{"conformer": "2", "shape": "C1-O2-C3-O4 1°; O2-C3-C5-C6 103°; C6-C7-O8-C9 -68°; C7-O8-C9-C10 -174°", "relative_energy_kcal_per_mol": 0.29}
{"conformer": "3", "shape": "C1-O2-C3-O4 1°; O2-C3-C5-C6 -84°; C6-C7-O8-C9 147°; C7-O8-C9-C10 173°", "relative_energy_kcal_per_mol": 0.47}